# Conformers (computed, gas phase, atoms numbered as in the SMILES, hydrogens last, ±0.4 kJ/mol)

## c1cnc2cc3cccc(SCc4c[nH]nn4)c3cc2c1

conformer,shape,ΔE (kJ/mol)
1,C9-C10-S11-C12 93°; C10-S11-C12-C13 62°; S11-C12-C13-C14 -97°,0.0
2,C9-C10-S11-C12 -91°; C10-S11-C12-C13 -59°; S11-C12-C13-C14 94°,0.0
3,C9-C10-S11-C12 -106°; C10-S11-C12-C13 58°; S11-C12-C13-C14 -85°,5.7
4,C9-C10-S11-C12 -108°; C10-S11-C12-C13 50°; S11-C12-C13-C14 -90°,5.8
5,C9-C10-S11-C12 -106°; C10-S11-C12-C13 59°; S11-C12-C13-C14 53°,10.7

## c1cnc2ccc(OC3CCC3)cc2c1

conformer,shape,ΔE (kJ/mol)
1,C6-C7-O8-C9 -179°; C7-O8-C9-C10 -178°,0.0
2,C6-C7-O8-C9 179°; C7-O8-C9-C10 -174°,5.7
3,C6-C7-O8-C9 3°; C7-O8-C9-C10 -179°,6.4
4,C6-C7-O8-C9 -2°; C7-O8-C9-C10 -176°,6.5
5,C6-C7-O8-C9 2°; C7-O8-C9-C10 76°,12.0

## c1cnc2ccc(SC[C@]34CCC[C@H]3CC4)cc2c1

conformer,shape,ΔE (kJ/mol)
1,C6-C7-S8-C9 58°; C7-S8-C9-C10 74°; S8-C9-C10-C11 56°,0.0
2,C6-C7-S8-C9 59°; C7-S8-C9-C10 83°; S8-C9-C10-C11 -68°,1.1
3,C6-C7-S8-C9 -56°; C7-S8-C9-C10 -81°; S8-C9-C10-C11 -179°,2.1
4,C6-C7-S8-C9 180°; C7-S8-C9-C10 180°; S8-C9-C10-C11 176°,2.6
5,C6-C7-S8-C9 -118°; C7-S8-C9-C10 72°; S8-C9-C10-C11 54°,3.3

## c1cnc2ccc(SC[C@]34CCC[C@@H]3CC4)cc2c1

conformer,shape,ΔE (kJ/mol)
1,C6-C7-S8-C9 55°; C7-S8-C9-C10 91°; S8-C9-C10-C11 -79°,0.0
2,C6-C7-S8-C9 -55°; C7-S8-C9-C10 -87°; S8-C9-C10-C11 -74°,0.6
3,C6-C7-S8-C9 34°; C7-S8-C9-C10 165°; S8-C9-C10-C11 -81°,1.7
4,C6-C7-S8-C9 -18°; C7-S8-C9-C10 -171°; S8-C9-C10-C11 -77°,2.1
5,C6-C7-S8-C9 -166°; C7-S8-C9-C10 97°; S8-C9-C10-C11 -78°,2.2